Reaction thermochemistry (computed, isolated molecules, 298.15 K, from a machine-learned potential, ±0.6 kcal/mol)

| reaction | type | reaction enthalpy (kcal/mol) | ΔG (kcal/mol) |
| --- | --- | --- | --- |
| O=CC=Cc1ccco1 + O (water) -> OC(O)C=Cc1ccco1 | hydration of the carbonyl group | -2.7 | 8.4 |
| O=CC=Cc1ccco1 + Cl (hydrogen chloride) -> O=CCC(Cl)c1ccco1 | addition of hydrogen chloride to the C=C bond | -5.8 | 4.5 |
| O=CC=Cc1ccncc1 + Br (hydrogen bromide) -> O=CC(Br)Cc1ccncc1 | addition of hydrogen bromide to the C=C bond | -10.5 | 0.5 |
| O=CC=Cc1ccncc1 + ClCl (chlorine) -> O=CC=Cc1ccncc1Cl + Cl (hydrogen chloride) | chlorination of the aromatic ring | -27.8 | -27.3 |